**Enthalpies of isomers (calculated, isolated molecules, 298.15 K)**

C9H10N2O3 (±0.2 kcal/mol)

{"isomer": "O=[N+]([O-])C/C(Cc1ccccc1)=N\\O", "relative_enthalpy_kcal_per_mol": 0.3}
{"isomer": "O=[N+]([O-])C/C(Cc1ccccc1)=N/O", "relative_enthalpy_kcal_per_mol": 0.0}

C15H22S (±0.3 kcal/mol)

{"isomer": "C[C@@H]1CC[C@H](CCc2ccccc2)CCS1", "relative_enthalpy_kcal_per_mol": 0.6}
{"isomer": "C[C@@H]1CC[C@@H](CCc2ccccc2)CCS1", "relative_enthalpy_kcal_per_mol": 0.0}

C2H4F2N2O2 (±0.4 kcal/mol)

{"isomer": "NN(C(=O)O)C(F)F", "relative_enthalpy_kcal_per_mol": 0.0}
{"isomer": "O=C(NO)NC(F)F", "relative_enthalpy_kcal_per_mol": 17.8}

C6H10O2 (±0.18 kcal/mol)

{"isomer": "O=C[C@@H]1CC[C@@H](O)C1", "relative_enthalpy_kcal_per_mol": 0.5}
{"isomer": "O=C[C@@H]1CC[C@H](O)C1", "relative_enthalpy_kcal_per_mol": 0.0}

C7H13NS2 (±0.2 kcal/mol)

{"isomer": "C1C[C@@H]2SCS[C@@H]2CCN1", "relative_enthalpy_kcal_per_mol": 0.7}
{"isomer": "C1C[C@@H]2SCS[C@H]2CCN1", "relative_enthalpy_kcal_per_mol": 0.0}

C11H15OP (±0.6 kcal/mol)

{"isomer": "CP(C)/C=C(\\O)Cc1ccccc1", "relative_enthalpy_kcal_per_mol": 0.0}
{"isomer": "CP(C)C/C=C\\Oc1ccccc1", "relative_enthalpy_kcal_per_mol": 14.7}
{"isomer": "COc1ccc(/C=C/P(C)C)cc1", "relative_enthalpy_kcal_per_mol": 14.6}
{"isomer": "CP(C)C/C(O)=C/c1ccccc1", "relative_enthalpy_kcal_per_mol": 1.3}
{"isomer": "CP(C)/C=C/[C@@H](O)c1ccccc1", "relative_enthalpy_kcal_per_mol": 10.7}

C10H15NO (±0.5 kcal/mol)

{"isomer": "CC(C)(CNO)c1ccccc1", "relative_enthalpy_kcal_per_mol": 28.5}
{"isomer": "C[C@@H]1CCC[C@@]2(C)O[C@@H](C#N)[C@@H]12", "relative_enthalpy_kcal_per_mol": 15.0}
{"isomer": "CCOc1ccccc1[C@@H](C)N", "relative_enthalpy_kcal_per_mol": 0.0}

C8H10O5 (±0.2 kcal/mol)

{"isomer": "CC(=O)OCOC(=O)/C=C/[C@@H]1CO1", "relative_enthalpy_kcal_per_mol": 0.0}
{"isomer": "CC(=O)OCOC(=O)/C=C\\[C@@H]1CO1", "relative_enthalpy_kcal_per_mol": 1.4}